**Bond strengths of CCCC(=S)OCCc1ccccc1, computed (isolated molecules, 298.15 K, machine-learned potential, ±2 kJ/mol)**

bond	radicals formed	bond dissociation enthalpy (kJ/mol)
C-H	CCCC(=S)OCCc1cc[c]cc1 + [H]	472.5
C-H	CCCC(=S)OCCc1c[c]ccc1 + [H]	471.0
C-H	CCCC(=S)OCCc1[c]cccc1 + [H]	470.5
C-C	[CH2]COC(=S)CCC + [c]1ccccc1	438.4
C-H	[CH2]CCC(=S)OCCc1ccccc1 + [H]	426.2
C-H	C[CH]CC(=S)OCCc1ccccc1 + [H]	415.6
C-H	CCCC(=S)O[CH]Cc1ccccc1 + [H]	411.1
C-O	CCC[C]=S + [O]CCc1ccccc1	405.1
C-C	[CH3] + [CH2]CC(=S)OCCc1ccccc1	381.0
C-H	CCCC(=S)OC[CH]c1ccccc1 + [H]	379.3
C-C	[CH2]CC + S=[C]OCCc1ccccc1	378.6
C-H	CC[CH]C(=S)OCCc1ccccc1 + [H]	367.4
C-C	[CH2]C + [CH2]C(=S)OCCc1ccccc1	334.0
C-C	[CH2]OC(=S)CCC + [CH2]c1ccccc1	330.4
C-O	CCCC([O])=S + [CH2]Cc1ccccc1	277.6